Bonds broken and formed (calculated, gas phase, 298.15 K, bond dissociation enthalpies in kJ/mol, ±2 kJ/mol)

O=C(CCO)c1cccc(Cl)c1 + hydrogen fluoride, F → OCF + CC(=O)c1cccc(Cl)c1
Broken: C-C in O=C(CCO)c1cccc(Cl)c1 349.1, F-H in hydrogen fluoride, F 570.3
Formed: C-F in OCF 487.8, C-H in CC(=O)c1cccc(Cl)c1 404.5
ΔH = 919.4 - 892.3 = 27.1 kJ/mol

N#Cc1nc(O)c[nH]1 + chlorine, ClCl → N#Cc1nc(O)c(Cl)[nH]1 + hydrogen chloride, Cl
Broken: C-H in N#Cc1nc(O)c[nH]1 506.8, Cl-Cl in chlorine, ClCl 242.0
Formed: C-Cl in N#Cc1nc(O)c(Cl)[nH]1 418.1, H-Cl in hydrogen chloride, Cl 431.1
ΔH = 748.8 - 849.2 = -100.4 kJ/mol